Proton affinity by substituent (calculated, isolated molecules, 298.15 K, ±0.5 kcal/mol)

substituent	molecule	product	proton affinity (kcal/mol)
methoxy	COCC(N)CC(=O)OC	COCC([NH3+])CC(=O)OC	231.7
vinyl	C=CCC(N)CC(=O)OC	C=CCC([NH3+])CC(=O)OC	230.5
bromo	COC(=O)CC(N)CBr	COC(=O)CC([NH3+])CBr	224.3
benzyl	COC(=O)CC(N)CCc1ccccc1	COC(=O)CC([NH3+])CCc1ccccc1	235.8
carboxy	COC(=O)CC(N)CC(=O)O	COC(=O)CC([NH3+])CC(=O)O	230.6
methyl	CCC(N)CC(=O)OC	CCC([NH3+])CC(=O)OC	229.1
dimethylamino	COC(=O)CC(N)CN(C)C	COC(=O)CC([NH3+])CN(C)C	236.1
chloro	COC(=O)CC(N)CCl	COC(=O)CC([NH3+])CCl	224.6
mercapto	COC(=O)CC(N)CS	COC(=O)CC([NH3+])CS	227.1
methylthio	COC(=O)CC(N)CSC	COC(=O)CC([NH3+])CSC	229.9
ethynyl	C#CCC(N)CC(=O)OC	C#CCC([NH3+])CC(=O)OC	228.3
acetoxy	COC(=O)CC(N)COC(C)=O	COC(=O)CC([NH3+])COC(C)=O	231.7
ethyl	CCCC(N)CC(=O)OC	CCCC([NH3+])CC(=O)OC	229.8
phenyl	COC(=O)CC(N)Cc1ccccc1	COC(=O)CC([NH3+])Cc1ccccc1	231.4
fluoro	COC(=O)CC(N)CF	COC(=O)CC([NH3+])CF	224.0
cyclopropyl	COC(=O)CC(N)CC1CC1	COC(=O)CC([NH3+])CC1CC1	231.8
formyl	COC(=O)CC(N)CC=O	COC(=O)CC([NH3+])CC=O	230.0
H	COC(=O)CC(C)N	COC(=O)CC(C)[NH3+]	227.6
methoxycarbonyl	COC(=O)CC(N)CC(=O)OC	COC(=O)CC([NH3+])CC(=O)OC	234.0
tert-butyl	COC(=O)CC(N)CC(C)(C)C	COC(=O)CC([NH3+])CC(C)(C)C	231.8
isopropyl	COC(=O)CC(N)CC(C)C	COC(=O)CC([NH3+])CC(C)C	230.8
amino	COC(=O)CC(N)CN	COC(=O)CC([NH3+])CN	234.7
hydroxymethyl	COC(=O)CC(N)CCO	COC(=O)CC([NH3+])CCO	234.4
trifluoromethyl	COC(=O)CC(N)CC(F)(F)F	COC(=O)CC([NH3+])CC(F)(F)F	222.2
carbamoyl	COC(=O)CC(N)CC(N)=O	COC(=O)CC([NH3+])CC(N)=O	235.3
cyano	COC(=O)CC(N)CC#N	COC(=O)CC([NH3+])CC#N	219.8
hydroxy	COC(=O)CC(N)CO	COC(=O)CC([NH3+])CO	229.4
methylsulfonyl	COC(=O)CC(N)CS(C)(=O)=O	COC(=O)CC([NH3+])CS(C)(=O)=O	228.3
nitro	COC(=O)CC(N)C[N+](=O)[O-]	COC(=O)CC([NH3+])C[N+](=O)[O-]	221.4
acetyl	COC(=O)CC(N)CC(C)=O	COC(=O)CC([NH3+])CC(C)=O	233.5
acetamido	COC(=O)CC(N)CNC(C)=O	COC(=O)CC([NH3+])CNC(C)=O	237.7
aminomethyl	COC(=O)CC(N)CCN	COC(=O)CC([NH3+])CCN	239.4